## Geometry (computed, gas phase, Å, at the energy minimum)

### C/C(=C/B(O)O)[N+](=O)[O-], C3H6BNO4

Rotational constants (GHz): 2.900, 1.092, 0.811

15
C/C(=C/B(O)O)[N+](=O)[O-]
H 0.508 2.554 -0.528
C 0.180 0.470 -0.616
H -0.020 1.234 1.230
H 1.341 1.753 -1.873
H -0.970 -1.250 3.461
B -0.384 -0.917 1.651
C 0.424 1.782 -1.286
O -0.318 -2.235 1.380
N 0.155 -0.655 -1.577
O -0.771 -0.504 2.891
O 0.329 -1.807 -1.185
O -0.023 -0.366 -2.747
H -0.387 2.030 -1.967
C -0.042 0.291 0.691
H -0.022 -2.380 0.473

### CC(=O)NC[C@@H](C)[C@@]1(C)C[C@@H](Br)Cc2ncnnc21, C13H19BrN4O

Rotational constants (GHz): 0.417, 0.231, 0.211

38
CC(=O)NC[C@@H](C)[C@@]1(C)C[C@@H](Br)Cc2ncnnc21
H -2.748 1.415 1.441
H 3.089 -2.266 0.031
H 4.089 -1.458 -1.188
N 2.167 0.037 0.603
C 0.086 1.136 1.533
H -1.617 -1.198 -2.970
H -2.856 0.332 -1.473
H -1.627 2.289 -0.472
H -0.125 1.618 -1.117
C -1.857 0.617 -1.797
C -1.064 -0.588 -2.259
Br -2.177 1.799 -3.315
C 1.507 1.272 0.968
N -0.252 -1.701 1.240
N -0.388 -2.711 -1.310
C -0.961 0.518 0.566
C 3.067 -1.662 -0.873
H -0.144 -0.248 -2.741
H -2.197 -0.066 2.251
H 0.133 0.461 2.391
O 1.982 0.330 -1.632
C -2.319 0.427 1.286
C -0.326 2.521 2.032
H -0.384 3.239 1.213
H -3.031 -0.160 0.706
C -1.105 1.364 -0.714
H 2.572 -2.212 -1.670
H 0.413 2.893 2.741
C -0.590 -0.917 0.221
C -0.028 -3.417 -0.234
H 1.517 1.903 0.082
H -1.285 2.505 2.542
N 0.049 -2.980 1.016
H 2.114 1.770 1.726
C 2.354 -0.347 -0.683
C -0.674 -1.437 -1.086
H 2.391 -0.620 1.330
H 0.224 -4.458 -0.383

### CC(=O)NC[C@@H](C)[C@]1(C)C[C@@H](Br)Cc2ncnnc21, C13H19BrN4O

Rotational constants (GHz): 0.429, 0.210, 0.178

38
CC(=O)NC[C@@H](C)[C@]1(C)C[C@@H](Br)Cc2ncnnc21
H -1.784 0.296 -0.200
H 0.098 1.079 -0.864
H -0.994 2.519 0.686
H 1.741 0.436 -0.912
C -0.592 0.260 -4.733
H 1.393 -0.133 -3.163
H -0.640 -1.414 -1.024
C -0.987 2.093 1.695
H -0.882 -1.876 2.721
H 3.210 2.350 3.262
C 0.237 -1.058 -0.475
H 0.380 -0.000 -5.146
H -0.974 -2.785 1.209
C 1.327 -2.119 -0.577
H 1.647 -2.213 -1.617
N 1.881 -0.303 1.972
H -1.315 -0.506 -5.004
N 0.601 0.148 -2.616
C -0.580 0.397 -3.232
H -3.020 1.407 1.496
H 2.190 -1.854 0.031
H 0.973 -3.098 -0.261
O -1.578 0.718 -2.603
C -2.041 1.008 1.744
C 0.703 0.226 -1.172
C 0.367 1.525 1.981
C 2.448 1.738 2.800
Br -2.254 0.415 3.607
C 0.683 0.188 1.669
C -0.385 -2.057 1.771
H -0.927 1.200 -5.163
N 1.265 2.309 2.556
H -1.186 2.900 2.397
C -0.279 -0.757 0.967
C -1.687 -0.126 0.806
N 2.792 0.484 2.546
H 0.598 -2.475 1.968
H -2.430 -0.920 0.880

### CC(=O)NC[C@@H](C)[C@]1(C)C[C@H](Br)Cc2ncnnc21, C13H19BrN4O

Rotational constants (GHz): 0.367, 0.185, 0.135

38
CC(=O)NC[C@@H](C)[C@]1(C)C[C@H](Br)Cc2ncnnc21
H 0.952 2.104 0.237
H 1.457 0.895 -1.466
H 0.025 -0.937 -3.427
H -1.442 -1.941 -0.044
Br 2.050 0.135 -4.312
C 0.504 -0.007 -3.129
C -1.435 0.490 -1.137
H 1.702 -0.843 -1.557
C -0.608 -1.780 -0.724
C 1.529 -0.514 1.147
C -0.208 -0.297 -0.711
H 0.216 -2.416 -0.410
C 0.196 0.119 0.729
C 0.961 -0.054 -1.687
C -1.539 1.159 -2.368
H 0.605 1.853 1.944
O 0.494 -2.407 2.838
N -2.458 0.482 -0.286
N -2.653 1.805 -2.684
C -0.414 1.173 -3.362
C 1.131 -1.497 3.340
C 1.334 -1.384 4.830
H -0.717 2.096 0.820
C 0.259 1.630 0.935
H -0.918 -2.094 -1.722
H 2.366 0.033 0.711
H -0.571 -0.288 1.390
H 2.004 -0.574 5.111
H -4.539 2.284 -1.983
H 1.730 -2.327 5.198
H 0.152 2.100 -3.239
C -3.618 1.762 -1.764
N -3.575 1.133 -0.594
H 1.589 -1.549 0.819
H -0.831 1.180 -4.367
H 2.202 0.220 3.038
N 1.700 -0.520 2.585
H 0.365 -1.224 5.299

### O=[N+]([O-])c1ccc(CSSCCCl)cc1, C9H10ClNO2S2

Rotational constants (GHz): 0.531, 0.299, 0.226

25
O=[N+]([O-])c1ccc(CSSCCCl)cc1
C -0.754 0.498 -2.078
C -0.458 -1.166 0.930
C 0.782 0.737 1.764
C -1.762 -1.867 0.725
S -2.842 -0.999 -0.468
H -2.151 1.825 -3.055
H 2.821 -1.349 0.025
C 0.707 -1.670 0.355
C 1.921 0.213 1.169
C -1.619 1.735 -2.113
C 1.909 -0.981 0.468
H -1.311 0.438 2.077
O 4.169 0.481 0.737
S -1.749 -1.021 -2.180
Cl -0.595 3.189 -1.933
N 3.186 0.949 1.293
H -0.137 0.477 -1.184
H -2.355 -1.887 1.641
H -1.617 -2.888 0.379
H 0.840 1.670 2.301
H 0.673 -2.599 -0.196
H -2.326 1.740 -1.290
C -0.407 0.038 1.638
H -0.101 0.456 -2.951
O 3.177 1.981 1.946

### CC(C)[C@@H]1CC[C@@H](S(C)(=O)=O)C1=O, C9H16O3S

Rotational constants (GHz): 1.444, 0.443, 0.389

29
CC(C)[C@@H]1CC[C@@H](S(C)(=O)=O)C1=O
O -0.728 -1.536 2.370
C 1.116 -3.244 1.687
H -2.068 2.591 -1.304
C 1.279 -0.518 1.076
H 0.673 -3.357 0.702
O 1.472 -1.424 3.513
H 0.058 2.586 0.556
H -1.242 0.523 0.258
H -2.788 0.140 -1.628
H -2.176 0.154 -3.281
C -0.786 0.924 -1.814
H 2.198 -3.334 1.649
C 1.086 0.929 1.546
H 1.397 1.908 -0.369
C -0.353 0.642 -0.378
H 0.083 0.754 -2.459
H 0.698 -3.959 2.392
C 0.436 -0.641 -0.201
O 0.485 -1.588 -0.947
H -0.437 3.079 -1.772
S 0.703 -1.655 2.326
H 2.317 -0.773 0.861
H 0.328 0.964 2.329
C -1.238 2.370 -1.979
H -1.599 -1.065 -2.141
H 2.002 1.351 1.949
C 0.568 1.661 0.300
H -1.584 2.544 -2.997
C -1.900 -0.025 -2.242